# Calculated geometry (isolated molecules, Å, at the energy minimum)

18
C6H10O2
H -2.313 0.515 0.137
H 1.240 -0.176 3.587
O -1.727 0.735 -2.906
H 0.722 0.252 -2.078
H 2.503 -1.465 1.963
H -1.397 1.982 -0.108
O 0.217 -0.137 -0.104
H 0.117 0.435 2.246
H -0.270 -1.190 -1.821
C -1.347 0.640 -1.761
H 1.176 -1.960 -0.116
C -0.092 -0.165 -1.474
C -2.060 1.274 -0.603
H 2.215 -0.560 -0.382
C 1.654 -0.869 1.651
C 1.350 -0.920 0.191
C 0.965 -0.164 2.543
H -2.952 1.774 -0.964

Structure: C=CCOCC(C)=O